Bond lengths and angles (computed, isolated molecules, atoms numbered as in the SMILES, hydrogens last):

**FC/N=C/CBr**

| bond | length (Å) |
| --- | --- |
| F1-C2 | 1.387 |
| C2-N3 | 1.424 |
| N3=C4 | 1.268 |
| C4-C5 | 1.488 |
| C5-Br6 | 1.948 |
| C2-H7 | 1.088 |
| C2-H8 | 1.088 |
| C4-H9 | 1.088 |
| C5-H10 | 1.086 |
| C5-H11 | 1.083 |

| angle | value (degrees) |
| --- | --- |
| F1-C2-N3 | 114.5 |
| C2-N3-C4 | 119.3 |
| N3-C4-C5 | 119.4 |
| C4-C5-Br6 | 109.1 |

**FC/N=C\CBr**

| bond | length (Å) |
| --- | --- |
| F1-C2 | 1.396 |
| C2-N3 | 1.412 |
| N3=C4 | 1.267 |
| C4-C5 | 1.501 |
| C5-Br6 | 1.949 |
| C2-H7 | 1.088 |
| C2-H8 | 1.088 |
| C4-H9 | 1.088 |
| C5-H10 | 1.086 |
| C5-H11 | 1.078 |

| angle | value (degrees) |
| --- | --- |
| F1-C2-N3 | 117.2 |
| C2-N3-C4 | 127.7 |
| N3-C4-C5 | 130.6 |
| C4-C5-Br6 | 107.8 |

**CNCN(C)c1snc(C(C)(C)CC(C)=O)c1P(C)C**

| bond | length (Å) |
| --- | --- |
| C1-N2 | 1.456 |
| N2-C3 | 1.455 |
| C3-N4 | 1.453 |
| N4-C5 | 1.464 |
| N4-C6 | 1.412 |
| C6:S7 | 1.726 |
| S7:N8 | 1.643 |
| N8:C9 | 1.319 |
| C9-C10 | 1.521 |
| C10-C11 | 1.534 |
| C10-C12 | 1.535 |
| C10-C13 | 1.536 |
| C13-C14 | 1.519 |
| C14-C15 | 1.506 |
| C14=O16 | 1.212 |
| C9:C17 | 1.442 |
| C17-P18 | 1.835 |
| P18-C19 | 1.837 |
| P18-C20 | 1.838 |
| C17:C6 | 1.382 |
| C1-H21 | 1.089 |
| C1-H22 | 1.087 |
| C1-H23 | 1.096 |
| N2-H24 | 1.010 |
| C3-H25 | 1.096 |
| C3-H26 | 1.090 |
| C5-H27 | 1.086 |
| C5-H28 | 1.095 |
| C5-H29 | 1.090 |
| C11-H30 | 1.086 |
| C11-H31 | 1.088 |
| C11-H32 | 1.092 |
| C12-H33 | 1.091 |
| C12-H34 | 1.089 |
| C12-H35 | 1.091 |
| C13-H36 | 1.090 |
| C13-H37 | 1.096 |
| C15-H38 | 1.090 |
| C15-H39 | 1.091 |
| C15-H40 | 1.086 |
| C19-H41 | 1.090 |
| C19-H42 | 1.090 |
| C19-H43 | 1.087 |
| C20-H44 | 1.089 |
| C20-H45 | 1.090 |
| C20-H46 | 1.088 |

| angle | value (degrees) |
| --- | --- |
| C1-N2-C3 | 113.5 |
| N2-C3-N4 | 113.2 |
| C3-N4-C5 | 112.0 |
| C3-N4-C6 | 112.8 |
| C5-N4-C6 | 112.0 |
| N4-C6-S7 | 123.6 |
| N4-C6-C17 | 126.6 |
| S7-C6-C17 | 109.7 |
| C6-S7-N8 | 94.1 |
| S7-N8-C9 | 111.4 |
| N8-C9-C10 | 117.1 |
| N8-C9-C17 | 115.4 |
| C10-C9-C17 | 127.5 |
| C9-C10-C11 | 111.6 |